Conformers of CC[C@@H]1C[C@@H](C[C@@H]2CCC[C@@H]3C[C@H]3C2)CCN1, computed (isolated molecules, atoms numbered as in the SMILES, hydrogens last, ±0.4 kJ/mol)

| conformer | shape | relative energy (kJ/mol) |
| --- | --- | --- |
| 1 | C1-C2-C3-C4 -63°; C4-C5-C6-C7 -60°; C5-C6-C7-C8 -52°; C2 on C3 axial; C6 on C5 equatorial | 0.0 |
| 2 | C1-C2-C3-C4 -179°; C4-C5-C6-C7 -87°; C5-C6-C7-C8 -169°; C2 on C3 axial; C6 on C5 equatorial | 3.5 |
| 3 | C1-C2-C3-C4 -63°; C4-C5-C6-C7 177°; C5-C6-C7-C8 -173°; C2 on C3 axial; C6 on C5 equatorial | 3.9 |
| 4 | C1-C2-C3-C4 -177°; C4-C5-C6-C7 -178°; C5-C6-C7-C8 46°; C2 on C3 axial; C6 on C5 equatorial | 4.4 |
| 5 | C1-C2-C3-C4 -62°; C4-C5-C6-C7 -89°; C5-C6-C7-C8 -170°; C2 on C3 axial; C6 on C5 equatorial | 4.6 |